Relaxed molecules: calculated positions (Å); atoms in the order of the SMILES, hydrogens last

atom x y z
C1 3.04 1.96 -0.13
C2 1.84 1.60 -0.97
O3 1.63 2.12 -2.05
C4 0.90 0.56 -0.39
C5 -0.33 0.36 -1.26
C6 -1.24 -0.66 -0.64
N7 -1.51 -1.83 -1.00
O8 -1.79 -0.16 0.52
C9 -2.49 -1.06 1.28
N10 -1.54 -1.96 2.06
O11 -2.09 -2.82 2.72
O12 -0.35 -1.76 1.98
H13 2.70 2.52 0.75
H14 3.73 2.57 -0.70
H15 3.53 1.06 0.24
H16 0.63 0.86 0.62
H17 1.46 -0.37 -0.28
H18 -0.87 1.30 -1.36
H19 -0.05 0.03 -2.25
H20 -1.04 -2.06 -1.87
H21 -3.11 -1.74 0.70
H22 -3.05 -0.52 2.03

Bonds of each atom but hydrogen, with their lengths:
C1: C2 1.51, H13 1.10, H14 1.08, H15 1.09
C2: C1 1.51, O3 1.22, C4 1.52
O3: C2 1.22
C4: C2 1.52, C5 1.52, H16 1.09, H17 1.09
C5: C4 1.52, C6 1.50, H18 1.09, H19 1.08
C6: C5 1.50, N7 1.25, O8 1.38
N7: C6 1.25, H20 1.02
O8: C6 1.38, C9 1.37
C9: O8 1.37, N10 1.52, H21 1.09, H22 1.08
N10: C9 1.52, O11 1.22, O12 1.21
O11: N10 1.22
O12: N10 1.21

Double bonds: C2=O3, C6=N7, N10=O11

SMILES: CC(=O)CCC(=N)OC[N+](=O)[O-]

atom x y z
C1 -1.98 3.09 1.64
C2 -0.98 2.26 0.87
O3 0.20 2.26 1.17
C4 -1.56 1.47 -0.23
C5 -0.87 0.75 -1.13
O6 -1.49 0.05 -2.12
C7 0.61 0.56 -1.21
C8 1.02 -0.76 -0.60
C9 1.44 -0.81 0.73
C10 1.80 -2.02 1.31
C11 1.75 -3.19 0.56
C12 1.33 -3.15 -0.76
C13 0.97 -1.93 -1.34
H14 -2.74 2.44 2.08
H15 -2.48 3.79 0.98
H16 -1.46 3.62 2.43
H17 -2.64 1.51 -0.33
H18 -2.45 0.14 -2.01
H19 1.10 1.38 -0.70
H20 0.88 0.58 -2.27
H21 1.47 0.11 1.31
H22 2.12 -2.05 2.34
H23 2.03 -4.14 1.01
H24 1.29 -4.05 -1.35
H25 0.65 -1.90 -2.37

Bonds of each atom but hydrogen, with their lengths:
C1: C2 1.51, H14 1.09, H15 1.08, H16 1.08
C2: C1 1.51, O3 1.22, C4 1.47
O3: C2 1.22
C4: C2 1.47, C5 1.34, H17 1.09
C5: C4 1.34, O6 1.36, C7 1.49
O6: C5 1.36, H18 0.97
C7: C5 1.49, C8 1.51, H19 1.08, H20 1.09
C8: C7 1.51, C9 1.40, C13 1.39
C9: C8 1.40, C10 1.39, H21 1.09
C10: C9 1.39, C11 1.39, H22 1.08
C11: C10 1.39, C12 1.39, H23 1.09
C12: C11 1.39, C13 1.40, H24 1.08
C13: C8 1.39, C12 1.40, H25 1.08

Double bonds: C2=O3, C4=C5
Aromatic bonds: C8:C9, C8:C13, C9:C10, C10:C11, C11:C12, C12:C13

C4=C5 E: C2 and O6 on opposite sides

SMILES: CC(=O)/C=C(/O)Cc1ccccc1

atom x y z
C1 2.90 0.29 1.49
C2 1.46 0.66 1.74
O3 0.94 0.57 2.85
N4 0.77 1.12 0.67
C5 -0.62 1.48 0.77
C6 -1.57 0.28 0.80
C7 -1.30 -0.78 -0.26
Cl8 -2.54 -2.05 -0.16
S9 -1.31 -0.08 -1.96
C10 -0.96 -1.60 -2.85
O11 -0.07 0.72 -2.06
H12 3.16 0.29 0.44
H13 3.09 -0.69 1.92
H14 3.53 1.01 2.01
H15 1.16 1.05 -0.26
H16 -0.85 2.13 -0.07
H17 -0.76 2.04 1.69
H18 -1.47 -0.22 1.76
H19 -2.60 0.62 0.70
H20 -0.32 -1.25 -0.14
H21 -1.81 -2.28 -2.79
H22 -0.06 -2.04 -2.43
H23 -0.79 -1.29 -3.87

Bonds of each atom but hydrogen, with their lengths:
C1: C2 1.51, H12 1.08, H13 1.09, H14 1.09
C2: C1 1.51, O3 1.23, N4 1.35
O3: C2 1.23
N4: C2 1.35, C5 1.44, H15 1.01
C5: N4 1.44, C6 1.53, H16 1.09, H17 1.09
C6: C5 1.53, C7 1.52, H18 1.09, H19 1.09
C7: C6 1.52, Cl8 1.78, S9 1.84, H20 1.09
Cl8: C7 1.78
S9: C7 1.84, C10 1.80, O11 1.48
C10: S9 1.80, H21 1.09, H22 1.09, H23 1.08
O11: S9 1.48

Double bonds: C2=O3, S9=O11

C7 [C@@H]: H20, Cl8, S9 clockwise seen from C6

SMILES: CC(=O)NCC[C@@H](Cl)[S@](C)=O

atom x y z
C1 -2.01 1.85 2.12
O2 -1.63 1.90 0.74
C3 -1.39 0.69 0.15
C4 -0.97 0.90 -1.27
B5 0.45 1.60 -1.39
O6 0.86 2.55 -0.51
O7 1.25 1.25 -2.43
N8 -1.50 -0.37 0.84
C9 -1.13 -1.64 0.23
C10 0.35 -1.84 0.23
C11 1.20 -1.92 -0.84
C12 2.56 -2.08 -0.46
C13 2.72 -2.11 0.90
S14 1.22 -1.95 1.71
H15 -2.16 2.88 2.41
H16 -2.93 1.28 2.24
H17 -1.23 1.38 2.71
H18 -0.98 -0.04 -1.82
H19 -1.70 1.57 -1.73
H20 0.19 2.72 0.16
H21 2.07 1.76 -2.43
H22 -1.48 -1.72 -0.81
H23 -1.63 -2.42 0.80
H24 0.86 -1.86 -1.86
H25 3.38 -2.16 -1.16
H26 3.63 -2.21 1.46

Bonds of each atom but hydrogen, with their lengths:
C1: O2 1.43, H15 1.08, H16 1.09, H17 1.09
O2: C1 1.43, C3 1.37
C3: O2 1.37, C4 1.50, N8 1.27
C4: C3 1.50, B5 1.59, H18 1.09, H19 1.09
B5: C4 1.59, O6 1.36, O7 1.36
O6: B5 1.36, H20 0.96
O7: B5 1.36, H21 0.97
N8: C3 1.27, C9 1.46
C9: N8 1.46, C10 1.49, H22 1.10, H23 1.09
C10: C9 1.49, C11 1.37, S14 1.72
C11: C10 1.37, C12 1.42, H24 1.08
C12: C11 1.42, C13 1.37, H25 1.08
C13: C12 1.37, S14 1.71, H26 1.07
S14: C10 1.72, C13 1.71

Double bond: C3=N8
Aromatic bonds: C10:C11, C10:S14, C11:C12, C12:C13, C13:S14

C3=N8 E: O2 and C9 on opposite sides

SMILES: CO/C(CB(O)O)=N/Cc1cccs1